**Vibrations (computed, gas phase, harmonic)**

**C[C@@H](O)[C@H](O)Cc1ccc(C(F)(F)F)cc1, C11H13F3O2**

Harmonic vibrations (cm^-1): 5, 38, 42, 46, 96, 117, 170, 178, 230, 241, 296, 309, 326, 354, 381, 401, 409, 422, 431, 463, 497, 525, 568, 585, 610, 641, 646, 753, 771, 835, 842, 859, 887, 904, 952, 978, 994, 1034, 1039, 1084, 1091, 1096, 1123, 1131, 1165, 1179, 1203, 1206, 1215, 1236, 1259, 1297, 1303, 1337, 1349, 1360, 1373, 1385, 1399, 1435, 1448, 1452, 1485, 1500, 1509, 1559, 1629, 1669, 2988, 3010, 3047, 3050, 3106, 3128, 3140, 3178, 3187, 3205, 3216, 3808, 3828
Zero-point energy: 143.3 kcal/mol
Entropy at 298.15 K (vibrations below 60 cm^-1 counted as 60): 523.1 J/(mol K)
Rotational constants (GHz): 1.559, 0.188, 0.184

**CC(C)/C=C\CCc1ccccc1, C13H18**

Harmonic vibrations (cm^-1): 38, 49, 56, 69, 113, 164, 227, 233, 262, 276, 340, 353, 369, 410, 417, 490, 541, 561, 610, 629, 710, 756, 765, 784, 822, 858, 878, 918, 931, 952, 964, 975, 986, 1003, 1004, 1018, 1030, 1038, 1051, 1099, 1137, 1142, 1172, 1198, 1198, 1212, 1231, 1242, 1286, 1324, 1335, 1342, 1350, 1367, 1372, 1398, 1416, 1446, 1486, 1492, 1494, 1495, 1498, 1508, 1516, 1533, 1632, 1653, 1712, 3023, 3026, 3033, 3040, 3058, 3079, 3094, 3095, 3103, 3112, 3114, 3122, 3142, 3161, 3173, 3184, 3193, 3205
Zero-point energy: 172.8 kcal/mol
Entropy at 298.15 K (vibrations below 60 cm^-1 counted as 60): 478.0 J/(mol K)
Rotational constants (GHz): 1.060, 0.617, 0.484

**S[C@@]12OC[C@@H]1C[C@@H]2CCCc1nnon1, C9H13N3O2S**

Harmonic vibrations (cm^-1): 27, 34, 38, 48, 87, 134, 174, 200, 234, 280, 296, 310, 359, 372, 399, 445, 482, 589, 637, 659, 676, 701, 738, 779, 803, 833, 856, 881, 915, 937, 949, 956, 980, 997, 1026, 1042, 1045, 1048, 1066, 1070, 1115, 1128, 1146, 1156, 1160, 1189, 1198, 1233, 1266, 1293, 1302, 1320, 1324, 1346, 1351, 1365, 1394, 1408, 1463, 1484, 1487, 1491, 1499, 1527, 1600, 2700, 3027, 3046, 3050, 3062, 3062, 3072, 3083, 3100, 3101, 3127, 3130, 3147
Zero-point energy: 138.7 kcal/mol
Entropy at 298.15 K (vibrations below 60 cm^-1 counted as 60): 499.8 J/(mol K)
Rotational constants (GHz): 1.157, 0.286, 0.273

**CSc1cccc(OCOC(C)=O)c1, C10H12O3S**

Harmonic vibrations (cm^-1): 25, 43, 52, 62, 84, 112, 148, 174, 193, 242, 256, 296, 348, 372, 417, 447, 474, 535, 580, 596, 619, 679, 697, 705, 752, 782, 850, 868, 873, 884, 975, 983, 991, 998, 1012, 1056, 1073, 1109, 1113, 1124, 1184, 1193, 1237, 1268, 1308, 1343, 1357, 1362, 1408, 1452, 1470, 1477, 1480, 1487, 1494, 1505, 1516, 1626, 1644, 1822, 3046, 3066, 3089, 3137, 3141, 3149, 3175, 3184, 3184, 3200, 3219, 3227
Zero-point energy: 128.7 kcal/mol
Entropy at 298.15 K (vibrations below 60 cm^-1 counted as 60): 508.0 J/(mol K)
Rotational constants (GHz): 1.338, 0.265, 0.240

**NC(=O)CCCF, C4H8FNO**

Harmonic vibrations (cm^-1): 32, 65, 160, 204, 218, 326, 426, 492, 515, 613, 651, 772, 856, 918, 957, 1056, 1086, 1098, 1136, 1215, 1247, 1307, 1319, 1397, 1423, 1435, 1469, 1476, 1529, 1629, 1764, 3051, 3063, 3071, 3097, 3115, 3130, 3611, 3751
Zero-point energy: 78.2 kcal/mol
Entropy at 298.15 K (vibrations below 60 cm^-1 counted as 60): 370.3 J/(mol K)
Rotational constants (GHz): 4.531, 1.544, 1.433

**C=C[C@@H](N/C=C/P(C)C)OC(C)=O, C9H16NO2P**

Harmonic vibrations (cm^-1): 24, 30, 50, 55, 65, 79, 111, 114, 185, 199, 207, 211, 228, 239, 273, 307, 331, 375, 419, 467, 514, 576, 613, 628, 674, 682, 695, 719, 801, 820, 832, 887, 912, 930, 936, 962, 966, 993, 1015, 1026, 1035, 1072, 1124, 1152, 1216, 1245, 1280, 1312, 1318, 1325, 1333, 1365, 1384, 1412, 1452, 1466, 1467, 1476, 1479, 1481, 1488, 1504, 1683, 1701, 1801, 3021, 3023, 3065, 3092, 3102, 3108, 3108, 3126, 3128, 3141, 3163, 3177, 3182, 3182, 3259, 3574
Zero-point energy: 150.3 kcal/mol
Entropy at 298.15 K (vibrations below 60 cm^-1 counted as 60): 549.8 J/(mol K)
Rotational constants (GHz): 1.096, 0.319, 0.271